Enthalpies of isomers of C15H24N4O3, calculated (gas phase, 298.15 K, machine-learned potential, ±0.04 eV):

| isomer | enthalpy above the lowest of these (eV) |
| --- | --- |
| Oc1cnc(OC[C@@]23CC[C@H](C[C@H]4CCNCN4)[C@@H]2CN3)o1 | 0.000 |
| CO[C@@H]1C[C@H]2CCCCC[C@@]2(N)[C@H](C(=O)Cc2nnno2)C1 | 0.297 |
| COCCONc1cc(NC(=O)[C@@H]2[C@@H]3CC[C@@H]3C[C@H]2C)[nH]n1 | 0.998 |
| O/N=C\[C@@H]1C[N@@]1C[C@@H](Cc1cc[nH]n1)OCOC1CCCC1 | 1.953 |